Reaction enthalpies from bond strengths (calculated, isolated molecules, 298.15 K, bond dissociation enthalpies in kJ/mol, ±2 kJ/mol)

CC(C)(C)c1cc(C(=O)O)[nH]n1 + S -> O=C(O)S + CC(C)(C)c1cc[nH]n1
Broken: C-C in CC(C)(C)c1cc(C(=O)O)[nH]n1 477.1, S-H in S 380.5
Formed: C-S in O=C(O)S 326.6, C-H in CC(C)(C)c1cc[nH]n1 498.2
ΔH = 857.6 - 824.8 = 32.8 kJ/mol